**Isomers (computed, gas phase, 298.15 K, ±0.012 eV)**

C3H4F2

isomer: enthalpy above the lowest of these (eV)
F/C=C/CF: 0.364
C=CC(F)F: 0.000

C9H14N4O4S

CO[C@H]1[C@H](COc2ncc(C)nn2)[C@@H]1S(N)(=O)=O: 0.000
CO[C@H]1[C@H](COc2ncc(C)nn2)[C@H]1S(N)(=O)=O: 0.141
CO[C@H]1[C@@H](COc2ncc(C)nn2)[C@H]1S(N)(=O)=O: 0.148
CO[C@H]1[C@@H](COc2ncc(C)nn2)[C@@H]1S(N)(=O)=O: 0.032

C11H17F3N2OS

N[C@H]1CCN[C@H]2CSC[C@@H]3[C@H](OC(F)(F)F)C[C@]123: 0.099
N[C@H]1CCN[C@H]2CSC[C@H]3[C@H](OC(F)(F)F)C[C@]132: 0.000
N[C@H]1CCN[C@H]2CSC[C@@H]3[C@@H](OC(F)(F)F)C[C@]123: 0.034
N[C@H]1CCN[C@H]2CSC[C@H]3[C@@H](OC(F)(F)F)C[C@@]132: 0.613